Proton affinities of CN(C)c1nnc(NCCC2(C)CCOC2)o1 (calculated, isolated molecules, 298.15 K, ±0.6 kcal/mol):

ion formed: atom; proton affinity (kcal/mol)
CN(C)c1n[nH+]c(NCCC2(C)CCOC2)o1: N; 238.6
CN(C)c1[nH+]nc(NCCC2(C)CCOC2)o1: N; 237.1
CN(C)c1nnc([NH2+]CCC2(C)CCOC2)o1: N; 220.6
C[NH+](C)c1nnc(NCCC2(C)CCOC2)o1: N; 217.9